Electron affinities of radicals, computed (gas phase, 298.15 K, ±0.5 kcal/mol):

radical: anion | electron affinity (kcal/mol)
- [O]N1CCC(C=O)CC1: O=CC1CCN([O-])CC1 | 20.1
- C=CC1C[N]C(C)C1: C=CC1C[N-]C(C)C1 | 21.0
- O=C[C]1CCN(O)CC1: O=C[C-]1CCN(O)CC1 | 41.1
- CS(=O)(=O)[CH]C=CCS: CS(=O)(=O)[CH-]C=CCS | 51.6
- [CH2]S(=O)(=O)CC=CCS: [CH2-]S(=O)(=O)CC=CCS | 55.3
- CS(=O)(=O)CC=CC[S]: CS(=O)(=O)CC=CC[S-] | 62.3
- O=C(NC[S])NCCO: O=C(NC[S-])NCCO | 68.8
- O=C([N]CS)NCCO: O=C([N-]CS)NCCO | 69.0
- O=C([N]CCO)NCS: O=C([N-]CCO)NCS | 73.8
- CCC(O)([S])C#N: CCC(O)([S-])C#N | 73.9